Geometry and vibrations, computed (isolated molecules, Å, at the energy minimum):

C/N=C(/N)CS(C)(=O)=O, C4H10N2O2S:

Vibrational wavenumbers, cm⁻¹: 45, 68, 90, 167, 209, 237, 256, 281, 320, 359, 431, 456, 480, 515, 562, 604, 669, 725, 810, 856, 917, 977, 989, 1026, 1107, 1126, 1147, 1186, 1238, 1277, 1355, 1371, 1390, 1440, 1449, 1461, 1465, 1500, 1526, 1645, 1727, 3001, 3060, 3061, 3080, 3129, 3161, 3168, 3173, 3545, 3665
Zero-point energy: 96.5 kcal/mol
Entropy at 298.15 K (vibrations below 60 cm^-1 counted as 60): 420.4 J/(mol K)
Rotational constants (GHz): 2.262, 1.040, 0.871

19
C/N=C(/N)CS(C)(=O)=O
C 1.9521 1.3644 -0.1003
N 1.3353 0.6401 -1.1977
C 0.6536 -0.4096 -0.9565
N 0.1497 -1.1643 -1.9920
C 0.3742 -0.9874 0.4126
S -1.3387 -0.8709 0.8943
C -1.6750 0.8601 0.8341
O -2.1245 -1.5130 -0.1235
O -1.4377 -1.3088 2.2530
H 2.5187 2.1947 -0.5114
H 2.6448 0.7436 0.4737
H 1.2153 1.7825 0.5915
H 0.2022 -0.7000 -2.8839
H -0.7275 -1.6257 -1.8049
H 0.9544 -0.5049 1.1933
H 0.5695 -2.0602 0.4307
H -1.0609 1.3642 1.5751
H -1.4769 1.2300 -0.1687
H -2.7289 0.9651 1.0805

C/N=C(\N)CS(C)(=O)=O, C4H10N2O2S:

Vibrational wavenumbers, cm⁻¹: 40, 70, 150, 178, 187, 232, 269, 293, 305, 358, 395, 454, 470, 521, 584, 614, 680, 727, 807, 883, 918, 976, 987, 1042, 1103, 1119, 1143, 1182, 1228, 1270, 1357, 1365, 1388, 1436, 1442, 1456, 1461, 1501, 1518, 1663, 1724, 2983, 3044, 3065, 3073, 3137, 3160, 3173, 3179, 3552, 3675
Zero-point energy: 96.6 kcal/mol
Entropy at 298.15 K (vibrations below 60 cm^-1 counted as 60): 416.6 J/(mol K)
Rotational constants (GHz): 2.891, 0.857, 0.802

19
C/N=C(\N)CS(C)(=O)=O
C 0.1424 2.0711 1.8303
N 0.7229 0.8857 1.2242
C 0.5186 0.7375 -0.0283
N -0.1582 1.5950 -0.8642
C 1.1338 -0.4592 -0.6990
S -0.0597 -1.6392 -1.2921
C -0.8976 -2.1585 0.1699
O 0.6565 -2.7551 -1.8308
O -0.9994 -0.9290 -2.1201
H -0.9494 2.0889 1.7322
H 0.3817 2.0856 2.8887
H 0.5357 2.9865 1.3778
H -0.7498 2.2778 -0.4239
H -0.5605 1.1670 -1.6847
H 1.6872 -0.1824 -1.5975
H 1.7899 -0.9707 -0.0011
H -1.6774 -2.8387 -0.1635
H -0.1909 -2.6703 0.8164
H -1.3258 -1.2921 0.6657

C/N=C(/N)C[Si](C)(C)C, C6H16N2Si:

Vibrational wavenumbers, cm⁻¹: 26, 72, 83, 114, 156, 163, 169, 176, 185, 216, 223, 254, 266, 325, 396, 445, 533, 582, 627, 668, 680, 686, 701, 716, 725, 789, 823, 857, 876, 878, 879, 1027, 1090, 1109, 1145, 1174, 1250, 1286, 1289, 1296, 1367, 1437, 1458, 1459, 1462, 1464, 1471, 1472, 1480, 1499, 1520, 1632, 1721, 3000, 3026, 3026, 3027, 3032, 3059, 3105, 3108, 3109, 3110, 3111, 3114, 3120, 3122, 3555, 3672
Zero-point energy: 135.4 kcal/mol
Entropy at 298.15 K (vibrations below 60 cm^-1 counted as 60): 476.1 J/(mol K)
Rotational constants (GHz): 1.837, 0.936, 0.786

25
C/N=C(/N)C[Si](C)(C)C
C 1.0964 1.8411 -2.0770
N 1.1315 0.4105 -2.3156
C 1.1603 -0.3742 -1.3108
N 1.0967 -1.7436 -1.5514
C 1.1377 0.0004 0.1403
Si -0.5814 -0.1708 0.9212
C -1.8633 0.5687 -0.2133
C -0.5506 0.7438 2.5499
C -0.9490 -1.9762 1.2147
H 1.1230 2.3545 -3.0345
H 0.1870 2.1543 -1.5576
H 1.9538 2.1859 -1.4914
H 1.5947 -2.3219 -0.8958
H 1.2871 -1.9711 -2.5146
H 1.4863 1.0240 0.2715
H 1.8156 -0.6472 0.7043
H -2.8691 0.3502 0.1487
H -1.7623 1.6528 -0.2768
H -1.7705 0.1630 -1.2217
H -0.3276 1.8013 2.4010
H -1.5160 0.6758 3.0534
H 0.2041 0.3339 3.2228
H -0.9407 -2.5293 0.2757
H -0.2128 -2.4266 1.8829
H -1.9310 -2.0993 1.6741